## Geometry and vibrations (computed, isolated molecules, Å, at the energy minimum)

### Fc1ccc([C@H]2C[N@]2C2CC2)cc1, C11H12FN

Frequencies (harmonic, cm-1): 34, 55, 81, 123, 166, 237, 283, 302, 397, 416, 423, 426, 507, 534, 547, 643, 721, 732, 759, 805, 829, 832, 841, 856, 899, 918, 954, 969, 983, 988, 1034, 1040, 1052, 1073, 1084, 1108, 1116, 1130, 1132, 1173, 1201, 1208, 1233, 1248, 1266, 1273, 1318, 1327, 1408, 1420, 1459, 1461, 1506, 1514, 1555, 1644, 1662, 3086, 3109, 3127, 3152, 3156, 3179, 3197, 3208, 3216, 3216, 3242, 3254
Zero-point energy: 539 kJ/mol
Entropy at 298.15 K (vibrations below 60 cm^-1 counted as 60): 440.0 J/(mol K)
Rotational constants (GHz): 2.294, 0.347, 0.336

25
C11H12FN
H -2.796 2.782 2.434
C 1.844 -2.049 -2.666
C -1.499 1.163 1.648
C 1.331 -0.769 -2.777
H -2.986 0.761 0.082
C -2.409 2.343 1.527
H -1.273 0.801 2.648
C 1.412 -2.078 -0.325
C -2.891 0.968 1.137
C 0.854 -0.141 -1.634
H -3.605 0.476 1.779
C 0.903 1.242 1.229
H 0.430 0.851 -1.692
C 0.416 -0.111 0.834
H 1.603 1.752 0.582
C 0.894 -0.787 -0.398
F 2.305 -2.662 -3.771
H 1.440 -2.590 0.628
H -2.190 3.034 0.727
H 2.295 -3.723 -1.419
H 0.989 1.458 2.288
H 0.170 -0.776 1.656
N -0.437 1.064 0.686
H 1.304 -0.287 -3.743
C 1.894 -2.722 -1.460

### Fc1ccc([C@H]2C[N@@]2C2CC2)cc1, C11H12FN

Frequencies (harmonic, cm-1): 30, 49, 79, 153, 160, 249, 273, 343, 366, 410, 423, 461, 505, 513, 604, 645, 696, 726, 754, 794, 826, 831, 843, 858, 884, 915, 961, 967, 979, 1003, 1034, 1039, 1049, 1072, 1082, 1112, 1125, 1133, 1139, 1176, 1194, 1202, 1233, 1240, 1264, 1309, 1320, 1329, 1402, 1413, 1443, 1460, 1507, 1513, 1556, 1640, 1659, 3107, 3113, 3140, 3149, 3154, 3185, 3192, 3209, 3216, 3216, 3240, 3252
Zero-point energy: 539 kJ/mol
Entropy at 298.15 K (vibrations below 60 cm^-1 counted as 60): 437.3 J/(mol K)
Rotational constants (GHz): 1.590, 0.469, 0.415

25
C11H12FN
C 1.998 1.539 -0.817
C -1.008 -2.087 1.959
C 0.345 -1.713 -0.443
H 0.873 -1.562 -1.375
H -1.898 1.584 0.352
C -1.424 -1.107 1.062
C 0.087 -2.860 1.627
H 1.628 -3.322 0.220
H -1.520 -2.255 2.894
H 2.757 1.143 -0.160
C 0.597 1.633 -0.301
C 0.777 -2.694 0.439
F 0.497 -3.809 2.486
H -2.559 1.868 -1.330
H 1.750 3.401 0.387
C -1.803 1.404 -0.713
H 0.421 1.304 0.719
C -1.181 0.125 -1.132
H 1.113 3.509 -1.324
H -2.285 -0.501 1.304
H 2.104 1.292 -1.862
C -0.756 -0.905 -0.143
H -1.464 -0.273 -2.099
C 1.397 2.884 -0.492
N -0.449 1.401 -1.259

### C=C[C@H](Cl)O/C=C\C1CCC1, C9H13ClO

Frequencies (harmonic, cm-1): 14, 33, 63, 74, 102, 158, 206, 235, 267, 345, 365, 429, 467, 537, 591, 625, 708, 753, 767, 794, 801, 913, 931, 939, 952, 954, 960, 980, 1007, 1036, 1041, 1110, 1150, 1182, 1204, 1208, 1242, 1256, 1263, 1266, 1268, 1286, 1288, 1312, 1347, 1358, 1447, 1472, 1483, 1491, 1517, 1699, 1724, 3054, 3057, 3069, 3078, 3088, 3117, 3120, 3134, 3152, 3163, 3186, 3191, 3248
Zero-point energy: 528 kJ/mol
Entropy at 298.15 K (vibrations below 60 cm^-1 counted as 60): 459.8 J/(mol K)
Rotational constants (GHz): 1.876, 0.389, 0.358

24
C9H13ClO
C 0.703 2.823 -0.022
H -2.429 -0.557 -0.335
C -1.080 0.950 0.322
C 0.667 1.996 1.956
H -1.060 -4.886 -0.733
H 2.557 2.727 1.134
C 0.174 -3.277 -1.296
H 0.713 -5.295 -1.055
H -1.902 1.610 0.571
O -0.446 -1.178 -0.476
C -1.407 -0.243 -0.169
H 1.210 2.840 -0.984
H 1.028 0.688 0.253
C 0.301 1.441 0.554
C -0.069 -4.552 -1.011
C 1.530 3.068 1.257
Cl -1.234 -1.672 -2.945
H -0.163 3.484 -0.062
H 1.537 4.071 1.677
H -1.836 -2.632 -0.893
H 1.158 -2.928 -1.581
H 1.144 1.317 2.659
H -0.209 2.444 2.427
C -0.885 -2.238 -1.250